# Computed isomers (gas phase, 298.15 K)

## C7H16S (±0.4 kcal/mol)

| isomer | relative enthalpy (kcal/mol) |
| --- | --- |
| CC(C)(C)CCCS | 0.0 |
| C[C@@H](CS)C(C)(C)C | 0.8 |
| CCCCCCCS | 3.6 |
| CSCCCC(C)C | 3.9 |
| CCC[C@@H](C)CSC | 3.9 |

## C13H21ClF2N2O (±0.3 kcal/mol)

| isomer | relative enthalpy (kcal/mol) |
| --- | --- |
| FC(F)[C@@H]1C[C@@]2(O[C@H]3CCCN3)CC[C@H](Cl)C[C@H]2N1 | 0.0 |
| FC(F)[C@@H]1C[C@]2(O[C@@H]3CCCN3)CC[C@@H](Cl)C[C@@H]2N1 | 0.1 |
| FC(F)[C@@H]1C[C@@]2(O[C@@H]3CCCN3)CC[C@H](Cl)C[C@@H]2N1 | 1.1 |
| FC(F)[C@@H]1C[C@]2(O[C@@H]3CCCN3)CC[C@@H](Cl)C[C@H]2N1 | 1.9 |

## C7H12F3NO (±0.2 kcal/mol)

| isomer | relative enthalpy (kcal/mol) |
| --- | --- |
| N[C@@H]1CC[C@@H](O)[C@@H](C(F)(F)F)C1 | 0.0 |
| N[C@@H]1CC[C@@H](O)[C@H](C(F)(F)F)C1 | 0.4 |
| N[C@@H]1CC[C@H](O)[C@H](C(F)(F)F)C1 | 0.6 |
| N[C@@H]1CC[C@H](O)[C@@H](C(F)(F)F)C1 | 1.8 |

## C7H9F3 (±0.5 kcal/mol)

| isomer | relative enthalpy (kcal/mol) |
| --- | --- |
| FC(F)[C@@H]1CCC=C[C@H]1F | 0.0 |
| FC[C@@H]1CCC=C1C(F)F | 6.3 |
| C=C(C)C/C=C/C(F)(F)F | 8.0 |
| C=CC/C=C/CC(F)(F)F | 8.8 |
| C=C(C)[C@@H]1C[C@H]1C(F)(F)F | 11.3 |
| FC(F)(F)/C=C/CC1CC1 | 16.9 |
| CCCC#CCC(F)(F)F | 18.7 |
| C#CC[C@@H](C)CC(F)(F)F | 18.8 |

## C14H19NO6S (±0.3 kcal/mol)

| isomer | relative enthalpy (kcal/mol) |
| --- | --- |
| C=Cc1c(O)ccc(NO)c1O[C@@H](CCO)[C@H](SC)C(=O)O | 0.0 |
| C=Cc1c(O)ccc(NO)c1O[C@@H](CCO)[C@@H](SC)C(=O)O | 0.7 |

## C7H14Si (±0.18 kcal/mol)

| isomer | relative enthalpy (kcal/mol) |
| --- | --- |
| C=C/C=C/[Si](C)(C)C | 0.0 |
| C=C/C=C\[Si](C)(C)C | 0.8 |